Computed reaction thermochemistry (isolated molecules, 298.15 K, ±3 kJ/mol):

reaction	type	ΔH (kJ/mol)	Gibbs energy of reaction (kJ/mol)
CC(=O)N(C)CS(C)=O + water, O → acetic acid, CC(=O)O + CNCS(C)=O	hydrolysis of the C(=O)-N bond	22	12
COc1nccc(F)n1 + chlorine, ClCl → Fc1ccnc(OCCl)n1 + hydrogen chloride, Cl	chlorination of a saturated carbon	-118	-116
N#CC(N)(CO)c1ccc(Cl)cc1 + methane, C → acetonitrile, CC#N + NC(CO)c1ccc(Cl)cc1	exchange of groups with methane	8	1
O=S(=O)(CC1CC1)NCS + chlorine, ClCl → O=S(=O)(NCS)C(Cl)C1CC1 + hydrogen chloride, Cl	chlorination of a saturated carbon	-107	-105